Bond strengths, computed (isolated molecules, 298.15 K, some bonds left out, machine-learned potential, ±0.4 kcal/mol)

**CC1CCCCS1**

{"bond": "C-C", "radicals_formed": "methyl radical, [CH3] + [CH]1CCCCS1", "bond_dissociation_enthalpy_kcal_per_mol": 83.8}
{"bond": "C-H", "radicals_formed": "[CH2]C1CCCCS1 + hydrogen atom, [H]", "bond_dissociation_enthalpy_kcal_per_mol": 101.6}
{"bond": "C-H", "radicals_formed": "C[C]1CCCCS1 + hydrogen atom, [H]", "bond_dissociation_enthalpy_kcal_per_mol": 92.5}
{"bond": "C-H", "radicals_formed": "CC1[CH]CCCS1 + hydrogen atom, [H]", "bond_dissociation_enthalpy_kcal_per_mol": 98.1}
{"bond": "C-H", "radicals_formed": "CC1C[CH]CCS1 + hydrogen atom, [H]", "bond_dissociation_enthalpy_kcal_per_mol": 99.0}
{"bond": "C-H", "radicals_formed": "CC1CC[CH]CS1 + hydrogen atom, [H]", "bond_dissociation_enthalpy_kcal_per_mol": 98.4}
{"bond": "C-H", "radicals_formed": "CC1CCC[CH]S1 + hydrogen atom, [H]", "bond_dissociation_enthalpy_kcal_per_mol": 93.2}

**CC1CCCN1B(O)O**

{"bond": "C-C", "radicals_formed": "methyl radical, [CH3] + OB(O)N1[CH]CCC1", "bond_dissociation_enthalpy_kcal_per_mol": 81.2}
{"bond": "B-N", "radicals_formed": "CC1CCC[N]1 + O[B]O", "bond_dissociation_enthalpy_kcal_per_mol": 117.0}
{"bond": "B-O", "radicals_formed": "CC1CCCN1[B]O + hydroxyl radical, [OH]", "bond_dissociation_enthalpy_kcal_per_mol": 144.5}
{"bond": "C-H", "radicals_formed": "[CH2]C1CCCN1B(O)O + hydrogen atom, [H]", "bond_dissociation_enthalpy_kcal_per_mol": 100.6}
{"bond": "C-H", "radicals_formed": "C[C]1CCCN1B(O)O + hydrogen atom, [H]", "bond_dissociation_enthalpy_kcal_per_mol": 91.0}
{"bond": "C-H", "radicals_formed": "CC1[CH]CCN1B(O)O + hydrogen atom, [H]", "bond_dissociation_enthalpy_kcal_per_mol": 98.3}
{"bond": "C-H", "radicals_formed": "CC1C[CH]CN1B(O)O + hydrogen atom, [H]", "bond_dissociation_enthalpy_kcal_per_mol": 98.1}
{"bond": "C-H", "radicals_formed": "CC1CC[CH]N1B(O)O + hydrogen atom, [H]", "bond_dissociation_enthalpy_kcal_per_mol": 90.9}
{"bond": "O-H", "radicals_formed": "CC1CCCN1B([O])O + hydrogen atom, [H]", "bond_dissociation_enthalpy_kcal_per_mol": 116.5}

**CC1CCCNC1**

{"bond": "C-C", "radicals_formed": "methyl radical, [CH3] + [CH]1CCCNC1", "bond_dissociation_enthalpy_kcal_per_mol": 89.9}
{"bond": "C-H", "radicals_formed": "[CH2]C1CCCNC1 + hydrogen atom, [H]", "bond_dissociation_enthalpy_kcal_per_mol": 101.3}
{"bond": "C-H", "radicals_formed": "C[C]1CCCNC1 + hydrogen atom, [H]", "bond_dissociation_enthalpy_kcal_per_mol": 97.7}
{"bond": "C-H", "radicals_formed": "CC1[CH]CCNC1 + hydrogen atom, [H]", "bond_dissociation_enthalpy_kcal_per_mol": 98.9}
{"bond": "C-H", "radicals_formed": "CC1C[CH]CNC1 + hydrogen atom, [H]", "bond_dissociation_enthalpy_kcal_per_mol": 99.4}
{"bond": "N-H", "radicals_formed": "CC1CCC[N]C1 + hydrogen atom, [H]", "bond_dissociation_enthalpy_kcal_per_mol": 94.4}
{"bond": "C-H", "radicals_formed": "CC1[CH]NCCC1 + hydrogen atom, [H]", "bond_dissociation_enthalpy_kcal_per_mol": 91.3}

**CC1CCCOC1**

{"bond": "C-C", "radicals_formed": "methyl radical, [CH3] + [CH]1CCCOC1", "bond_dissociation_enthalpy_kcal_per_mol": 90.6}
{"bond": "C-H", "radicals_formed": "[CH2]C1CCCOC1 + hydrogen atom, [H]", "bond_dissociation_enthalpy_kcal_per_mol": 101.8}
{"bond": "C-H", "radicals_formed": "C[C]1CCCOC1 + hydrogen atom, [H]", "bond_dissociation_enthalpy_kcal_per_mol": 98.4}
{"bond": "C-H", "radicals_formed": "CC1[CH]CCOC1 + hydrogen atom, [H]", "bond_dissociation_enthalpy_kcal_per_mol": 99.3}
{"bond": "C-H", "radicals_formed": "CC1C[CH]COC1 + hydrogen atom, [H]", "bond_dissociation_enthalpy_kcal_per_mol": 100.3}
{"bond": "C-H", "radicals_formed": "CC1CC[CH]OC1 + hydrogen atom, [H]", "bond_dissociation_enthalpy_kcal_per_mol": 96.0}
{"bond": "C-H", "radicals_formed": "CC1[CH]OCCC1 + hydrogen atom, [H]", "bond_dissociation_enthalpy_kcal_per_mol": 96.2}